# Electron affinities of radicals, calculated (gas phase, 298.15 K, ±0.5 kcal/mol)

{"radical": "N#C[CH]C=CCC=O", "anion": "N#C[CH-]C=CCC=O", "electron_affinity_kcal_per_mol": 46.8}
{"radical": "N#CCC=C[CH]C=O", "anion": "N#CCC=C[CH-]C=O", "electron_affinity_kcal_per_mol": 51.6}